**Vibrations (computed, isolated molecules, harmonic)**

CO[C@H]1C[C@@H]1CC(=O)O, C6H10O3:

Frequencies (harmonic, cm-1): 38, 69, 104, 129, 191, 227, 282, 360, 394, 452, 520, 538, 641, 657, 807, 821, 877, 910, 980, 1005, 1030, 1073, 1106, 1128, 1141, 1174, 1188, 1193, 1230, 1257, 1265, 1304, 1353, 1406, 1448, 1464, 1478, 1500, 1515, 1521, 1818, 3010, 3046, 3082, 3085, 3096, 3147, 3148, 3182, 3245, 3771
Zero-point energy: 415.1 kJ/mol
Entropy at 298.15 K (vibrations below 60 cm^-1 counted as 60): 405.5 J/(mol K)
Rotational constants (GHz): 2.761, 1.018, 0.793

CO[C@H]1C[C@H]1CF, C5H9FO:

Frequencies (harmonic, cm-1): 98, 128, 180, 197, 249, 326, 397, 505, 599, 792, 827, 848, 975, 992, 1036, 1062, 1081, 1109, 1135, 1164, 1193, 1197, 1224, 1270, 1292, 1370, 1410, 1449, 1481, 1502, 1507, 1515, 1521, 3015, 3068, 3088, 3121, 3125, 3149, 3150, 3177, 3246
Zero-point energy: 357.5 kJ/mol
Entropy at 298.15 K (vibrations below 60 cm^-1 counted as 60): 355.6 J/(mol K)
Rotational constants (GHz): 3.212, 2.468, 1.579